## Enthalpies of isomers of C12H16O3 (computed, isolated molecules, 298.15 K, machine-learned potential, ±0.7 kcal/mol)

isomer	ΔH relative to the lowest isomer listed (kcal/mol)
COCC(=O)C[C@@H](O)c1ccc(C)cc1	13.6
Cc1ccc([C@@H](O)CC(=O)CCO)cc1	0.0
CO[C@@H](O)CC(=O)CCc1ccccc1	4.4